Bond dissociation enthalpies, computed (isolated molecules, 298.15 K, ±0.6 kcal/mol)

C=COCC=C[N+](=O)[O-]

bond: radicals formed; bond dissociation enthalpy (kcal/mol)
C-H: C=COCC=[C][N+](=O)[O-] + hydrogen atom, [H]; 117.8
C-H: [CH]=COCC=C[N+](=O)[O-] + hydrogen atom, [H]; 112.8
C-H: C=COC[C]=C[N+](=O)[O-] + hydrogen atom, [H]; 112.3
C-H: C=[C]OCC=C[N+](=O)[O-] + hydrogen atom, [H]; 110.5
C-C: [CH2]OC=C + [CH]=C[N+](=O)[O-]; 102.5
C-O: vinyl radical, [CH]=C + [O]CC=C[N+](=O)[O-]; 101.7
C-H: C=CO[CH]C=C[N+](=O)[O-] + hydrogen atom, [H]; 79.9
C-N: [CH]=CCOC=C + O=[N+][O-]; 72.3
C-O: C=C[O] + [CH2]C=C[N+](=O)[O-]; 49.3

C=COCC=Cc1ccc(C(F)(F)F)cc1

C-F: C=COCC=Cc1ccc([C](F)F)cc1 + fluorine atom, [F]; 117.6
C-C: [CH]=CCOC=C + FC(F)(F)c1cc[c]cc1; 117.5
C-H: C=COCC=Cc1c[c]c(C(F)(F)F)cc1 + hydrogen atom, [H]; 114.1
C-H: C=COCC=Cc1[c]cc(C(F)(F)F)cc1 + hydrogen atom, [H]; 113.6
C-H: [CH]=COCC=Cc1ccc(C(F)(F)F)cc1 + hydrogen atom, [H]; 112.8
C-C: C=COCC=Cc1cc[c]cc1 + F[C](F)F; 111.0
C-H: C=[C]OCC=Cc1ccc(C(F)(F)F)cc1 + hydrogen atom, [H]; 110.2
C-H: C=COC[C]=Cc1ccc(C(F)(F)F)cc1 + hydrogen atom, [H]; 109.6
C-H: C=COCC=[C]c1ccc(C(F)(F)F)cc1 + hydrogen atom, [H]; 104.1
C-O: vinyl radical, [CH]=C + [O]CC=Cc1ccc(C(F)(F)F)cc1; 100.8
C-C: [CH2]OC=C + [CH]=Cc1ccc(C(F)(F)F)cc1; 99.3
C-H: C=CO[CH]C=Cc1ccc(C(F)(F)F)cc1 + hydrogen atom, [H]; 78.2
C-O: C=C[O] + [CH2]C=Cc1ccc(C(F)(F)F)cc1; 46.0